Conformers (computed, gas phase, atoms numbered as in the SMILES, hydrogens last, machine-learned potential, ±0.004 eV)

**CN1CCCN[C@@H]1N(C)c1nnsn1**

conformer: shape, ΔE (eV)
1: N6-C7-N8-C9 -66°; C7-N8-C10-N11 -18°; C1 on N2 equatorial; N8 on C7 equatorial, 0.000
2: N6-C7-N8-C9 -63°; C7-N8-C10-N11 -163°; C1 on N2 equatorial; N8 on C7 equatorial, 0.037
3: N6-C7-N8-C9 97°; C7-N8-C10-N11 178°; C1 on N2 equatorial; N8 on C7 equatorial; hydrogen bond N6-H···N14 2.21 Å, 0.129
4: N6-C7-N8-C9 -154°; C7-N8-C10-N11 172°; C1 on N2 axial; N8 on C7 axial; hydrogen bond N6-H···N14 2.13 Å, 0.160
5: N6-C7-N8-C9 -88°; C7-N8-C10-N11 -177°, 0.233

**c1ccc(C(c2ccccc2)[C@@H]2CO2)cc1**

1: C3-C4-C5-C6 103°; C4-C5-C6-C7 128°; C4-C5-C12-C13 149°, 0.000
2: C3-C4-C5-C6 -142°; C4-C5-C6-C7 54°; C4-C5-C12-C13 148°, 0.015
3: C3-C4-C5-C6 -154°; C4-C5-C6-C7 -95°; C4-C5-C12-C13 22°, 0.024
4: C3-C4-C5-C6 152°; C4-C5-C6-C7 115°; C4-C5-C12-C13 148°, 0.042
5: C3-C4-C5-C6 -13°; C4-C5-C6-C7 -91°; C4-C5-C12-C13 150°, 0.044

**CS(=O)(=O)[C@@H]1CCC[C@@H]1Br**

1: C1-S2-C5-C6 47°, 0.000
2: C1-S2-C5-C6 -77°, 0.053
3: C1-S2-C5-C6 70°, 0.137
4: C1-S2-C5-C6 -57°, 0.162

**CC(C)(C)c1cccc(/C=C\C[N+](=O)[O-])c1**

1: C1-C2-C5-C6 -121°; C8-C9-C10-C11 139°; C10-C11-C12-N13 112°; C11-C12-N13-O14 77°, 0.000
2: C1-C2-C5-C6 118°; C8-C9-C10-C11 -43°; C10-C11-C12-N13 113°; C11-C12-N13-O14 79°, 0.047
3: C1-C2-C5-C6 1°; C8-C9-C10-C11 -42°; C10-C11-C12-N13 -135°; C11-C12-N13-O14 125°, 0.079

**C=C(C)NC(=O)NSC**

1: C1-C2-N4-C5 2°; C2-N4-C5-O6 -2°; N4-C5-N7-S8 11°; C5-N7-S8-C9 80°, 0.000
2: C1-C2-N4-C5 21°; C2-N4-C5-O6 -167°; N4-C5-N7-S8 179°; C5-N7-S8-C9 -70°, 0.161
3: C1-C2-N4-C5 1°; C2-N4-C5-O6 3°; N4-C5-N7-S8 -180°; C5-N7-S8-C9 -69°, 0.171
4: C1-C2-N4-C5 153°; C2-N4-C5-O6 -1°; N4-C5-N7-S8 179°; C5-N7-S8-C9 69°, 0.182
5: C1-C2-N4-C5 -31°; C2-N4-C5-O6 173°; N4-C5-N7-S8 -171°; C5-N7-S8-C9 -84°, 0.192

**CC(C)C(=O)/C=C/[C@@H](O)C1CC1**

1: C1-C2-C4-O5 109°; C2-C4-C6-C7 -179°; C6-C7-C8-O9 -1°; C7-C8-O9-H23 168°; C7-C8-C10-C11 87°, 0.000
2: C1-C2-C4-O5 117°; C2-C4-C6-C7 179°; C6-C7-C8-O9 -4°; C7-C8-O9-H23 168°; C7-C8-C10-C11 87°, 0.037
3: C1-C2-C4-O5 95°; C2-C4-C6-C7 -2°; C6-C7-C8-O9 130°; C7-C8-O9-H23 165°; C7-C8-C10-C11 88°, 0.044
4: C1-C2-C4-O5 -15°; C2-C4-C6-C7 -176°; C6-C7-C8-O9 -4°; C7-C8-O9-H23 87°; C7-C8-C10-C11 24°, 0.050